Geometry and vibrations, calculated (gas phase, Å, at the energy minimum):

C=CC[C@H]1CC[C@@H](C(=C)C)C1=O, C11H16O

Frequencies (harmonic, cm-1): 34, 60, 71, 93, 152, 182, 199, 215, 265, 308, 363, 393, 423, 441, 477, 516, 568, 621, 657, 693, 722, 782, 838, 859, 904, 912, 929, 936, 944, 970, 990, 1016, 1024, 1048, 1072, 1072, 1090, 1145, 1159, 1195, 1201, 1243, 1254, 1270, 1288, 1322, 1334, 1342, 1347, 1363, 1378, 1415, 1450, 1458, 1483, 1485, 1500, 1505, 1515, 1694, 1698, 1786, 3009, 3032, 3040, 3047, 3061, 3063, 3087, 3100, 3109, 3117, 3132, 3139, 3150, 3154, 3234, 3241
Zero-point energy: 153.5 kcal/mol
Entropy at 298.15 K (vibrations below 60 cm^-1 counted as 60): 460.4 J/(mol K)
Rotational constants (GHz): 1.226, 0.721, 0.691

28
C=CC[C@H]1CC[C@@H](C(=C)C)C1=O
H -0.581 -2.567 -1.609
C 0.270 -0.523 2.030
H -0.631 -0.522 2.640
H -2.130 0.063 1.182
O 1.491 -1.353 -1.223
H -0.159 0.939 -1.977
C 0.160 -1.460 0.825
H 2.562 0.396 0.686
H -0.294 1.337 1.054
H -2.328 -2.640 -1.301
C -1.206 -1.562 0.176
H 0.504 -2.473 1.044
H 2.340 1.189 -1.587
C -0.313 2.979 -1.554
C 1.552 0.545 0.286
C 1.629 1.566 -0.849
C 0.307 1.801 -1.511
C 0.604 0.856 1.441
C -1.344 -2.659 -0.837
H 0.125 3.859 -1.099
H -1.201 -3.632 -0.362
H 2.020 2.510 -0.463
H -3.167 -0.845 -0.042
C -2.214 -0.732 0.457
C 1.124 -0.838 -0.195
H 1.095 -0.855 2.662
H 1.050 1.523 2.176
H -1.265 3.098 -2.051

C=CCc1ccc(C2CCC2)o1, C11H14O

Frequencies (harmonic, cm-1): 32, 58, 86, 95, 128, 134, 212, 286, 328, 391, 401, 501, 550, 570, 640, 685, 716, 762, 789, 802, 848, 862, 916, 922, 928, 940, 941, 949, 986, 988, 1018, 1030, 1032, 1041, 1080, 1130, 1189, 1206, 1219, 1249, 1253, 1260, 1262, 1275, 1282, 1284, 1325, 1359, 1370, 1412, 1451, 1469, 1483, 1492, 1517, 1618, 1659, 1693, 3035, 3067, 3068, 3072, 3076, 3078, 3120, 3129, 3140, 3145, 3157, 3240, 3252, 3264
Zero-point energy: 140.0 kcal/mol
Entropy at 298.15 K (vibrations below 60 cm^-1 counted as 60): 445.5 J/(mol K)
Rotational constants (GHz): 1.701, 0.570, 0.495

26
C=CCc1ccc(C2CCC2)o1
H -1.517 -1.249 2.139
C 1.807 0.050 -0.256
H -2.014 -3.062 0.505
H -2.056 0.579 -0.248
C 2.273 -0.178 0.996
O 0.470 -0.219 -0.309
H 1.070 2.511 -0.080
H -3.949 -1.522 0.937
H -2.851 0.699 1.338
H 3.290 -0.044 1.323
H -1.483 -2.003 -0.821
H 2.488 2.336 -2.789
C 2.432 0.548 -1.507
H 1.140 -0.894 2.813
C -1.342 -0.978 1.098
C -1.972 -2.035 0.152
H 3.514 0.427 -1.420
C -2.427 0.015 0.606
H -3.816 -1.112 -0.782
C 2.120 1.985 -1.832
C 1.151 -0.617 1.773
H 1.284 3.848 -1.341
C 1.456 2.825 -1.042
C -3.268 -1.197 0.152
C 0.082 -0.626 0.937
H 2.120 -0.084 -2.342

CP(C)c1nncc([P@](C)CCN)c1C=O, C10H17N3OP2

Frequencies (harmonic, cm-1): 25, 34, 59, 63, 91, 103, 143, 144, 172, 189, 194, 209, 212, 225, 243, 262, 271, 279, 284, 299, 308, 360, 374, 402, 414, 497, 518, 572, 687, 688, 698, 733, 736, 737, 783, 817, 836, 861, 875, 880, 889, 902, 921, 938, 954, 972, 1022, 1041, 1050, 1098, 1108, 1162, 1179, 1245, 1247, 1295, 1310, 1320, 1325, 1336, 1383, 1398, 1409, 1435, 1458, 1460, 1461, 1476, 1476, 1480, 1482, 1500, 1528, 1557, 1665, 1736, 2973, 3029, 3031, 3032, 3043, 3045, 3086, 3117, 3121, 3122, 3125, 3127, 3132, 3152, 3216, 3497, 3582
Zero-point energy: 165.7 kcal/mol
Entropy at 298.15 K (vibrations below 60 cm^-1 counted as 60): 585.8 J/(mol K)
Rotational constants (GHz): 0.670, 0.278, 0.250

33
CP(C)c1nncc([P@](C)CCN)c1C=O
H -0.908 0.776 2.930
H 1.546 1.884 1.472
H 1.934 1.721 3.826
H 0.394 3.677 0.510
H 0.509 -4.156 -3.564
C 1.046 1.130 2.083
C 0.414 -3.419 -0.622
H -0.381 2.454 3.015
H -0.999 4.330 1.386
H -2.263 -2.024 -0.040
N 0.467 0.965 -2.544
C -0.428 -0.995 -1.721
N 0.275 -0.350 -2.655
H 1.033 0.214 1.492
H 1.402 -2.959 -0.650
C -0.695 3.673 0.570
H 1.457 0.172 3.838
C -0.727 1.028 -0.435
C 0.005 1.613 -1.482
P -0.664 -2.805 -1.984
C -0.388 1.560 2.384
H 0.023 -2.621 -4.297
H 0.518 -4.498 -0.730
P -1.438 2.028 0.931
C -0.979 -0.335 -0.603
H 0.236 2.667 -1.482
O -2.145 -0.655 1.433
H 1.438 -2.666 -3.240
C 0.446 -3.079 -3.407
H -0.044 -3.225 0.347
H -1.108 4.085 -0.349
N 1.876 0.887 3.257
C -1.852 -1.073 0.332

O=C(OB(O)[C@H]1CCCN1)Oc1cccc2c1CCCCN2, C15H21BN2O4

Frequencies (harmonic, cm-1): 14, 23, 35, 45, 54, 83, 95, 99, 122, 148, 197, 206, 236, 248, 251, 280, 304, 319, 340, 371, 389, 401, 487, 488, 508, 535, 558, 566, 596, 616, 626, 682, 709, 730, 735, 758, 780, 803, 811, 817, 829, 839, 860, 871, 893, 900, 910, 923, 934, 952, 958, 959, 976, 987, 1014, 1036, 1042, 1073, 1078, 1100, 1105, 1116, 1135, 1141, 1170, 1180, 1199, 1208, 1210, 1247, 1251, 1266, 1268, 1282, 1304, 1307, 1312, 1316, 1334, 1343, 1348, 1364, 1378, 1385, 1389, 1398, 1407, 1434, 1461, 1468, 1477, 1484, 1491, 1495, 1498, 1505, 1516, 1519, 1538, 1637, 1661, 1813, 2981, 3026, 3028, 3029, 3032, 3033, 3046, 3073, 3077, 3081, 3085, 3106, 3114, 3116, 3128, 3170, 3199, 3216, 3533, 3567, 3605
Zero-point energy: 227.0 kcal/mol
Entropy at 298.15 K (vibrations below 60 cm^-1 counted as 60): 607.6 J/(mol K)
Rotational constants (GHz): 0.503, 0.156, 0.132

43
O=C(OB(O)[C@H]1CCCN1)Oc1cccc2c1CCCCN2
C 3.998 -0.671 -0.064
N -3.738 2.405 2.273
C 1.742 -2.424 -1.611
C -1.641 0.325 -1.095
H 4.189 -1.580 -2.003
C -2.977 1.439 1.417
H -0.212 -3.725 -4.068
C 0.142 -3.023 -3.328
O -3.571 3.193 -0.293
C 2.891 0.311 -0.414
O -0.695 0.284 -2.045
H 4.964 -0.166 -0.129
C -2.768 2.965 3.225
H 0.769 0.531 -0.207
B -2.916 2.051 -0.040
N 2.868 -2.760 -0.835
H 3.128 -3.716 -1.022
C -1.590 1.247 2.092
H -4.436 1.895 2.797
C 4.047 -1.895 -0.961
C 1.074 -1.209 -1.384
O -2.168 1.551 -1.106
C -1.770 1.844 3.487
H 4.909 -2.500 -0.682
H -1.382 -1.540 -3.726
H -2.261 3.811 2.753
H -1.293 0.202 2.100
C 1.487 -0.284 -0.274
H 1.795 -4.251 -2.727
H -3.278 3.332 4.113
H 3.873 -1.005 0.969
H 3.027 0.684 -1.432
H -2.215 1.109 4.160
H 2.967 1.173 0.251
C -0.512 -1.813 -3.147
H -0.814 1.801 1.556
H -0.836 2.190 3.926
C -0.033 -0.943 -2.183
H 1.433 -0.840 0.667
C 1.266 -3.319 -2.571
O -1.954 -0.586 -0.382
H -3.503 0.485 1.396
H -4.008 3.424 0.546

C=C(C)[S@](C)=O, C4H8OS

Frequencies (harmonic, cm-1): 75, 141, 198, 237, 260, 326, 345, 445, 497, 611, 693, 736, 935, 951, 952, 973, 1006, 1070, 1120, 1234, 1327, 1405, 1432, 1457, 1471, 1490, 1499, 1685, 3037, 3047, 3103, 3131, 3144, 3156, 3161, 3243
Zero-point energy: 70.9 kcal/mol
Entropy at 298.15 K (vibrations below 60 cm^-1 counted as 60): 356.6 J/(mol K)
Rotational constants (GHz): 4.177, 2.601, 1.898

14
C=C(C)[S@](C)=O
O 0.263 2.449 0.059
H -1.789 0.754 -0.828
C -1.761 0.780 0.259
S -0.087 1.201 0.773
H 1.684 1.194 -1.336
C 0.474 -1.527 0.490
H -2.403 1.570 0.640
C 1.569 0.160 -1.040
H 0.545 -1.530 1.578
H 1.205 -2.229 0.097
H 2.145 -0.603 -1.545
H -0.520 -1.885 0.223
C 0.729 -0.158 -0.059
H -2.053 -0.176 0.689

N[C@H](C=O)C(=O)NCc1ccc([N+](=O)[O-])cc1, C10H11N3O4

Frequencies (harmonic, cm-1): 17, 26, 35, 54, 69, 97, 120, 163, 210, 226, 269, 278, 283, 334, 342, 377, 418, 426, 493, 525, 534, 599, 640, 648, 660, 710, 731, 744, 771, 818, 832, 857, 870, 873, 890, 945, 986, 1007, 1010, 1029, 1037, 1110, 1123, 1133, 1154, 1199, 1202, 1236, 1254, 1274, 1295, 1339, 1351, 1379, 1386, 1392, 1395, 1451, 1482, 1534, 1561, 1586, 1651, 1654, 1656, 1734, 1778, 3017, 3036, 3072, 3127, 3183, 3198, 3234, 3236, 3493, 3575, 3609
Zero-point energy: 134.4 kcal/mol
Entropy at 298.15 K (vibrations below 60 cm^-1 counted as 60): 533.1 J/(mol K)
Rotational constants (GHz): 1.304, 0.172, 0.169

28
N[C@H](C=O)C(=O)NCc1ccc([N+](=O)[O-])cc1
O -4.064 -3.574 -0.252
C -1.323 -0.631 -1.013
H -0.619 2.514 0.066
C -1.331 0.511 -0.207
C -2.264 0.617 0.822
C -3.141 -1.521 0.247
O -4.878 -2.473 1.426
N -4.101 -2.605 0.492
H 1.279 1.347 1.002
C -3.180 -0.401 1.060
H 3.260 -0.317 1.907
H -3.909 -0.339 1.852
C 4.289 1.039 -0.785
H 3.396 -0.801 -0.299
O 5.124 1.680 -0.198
C -2.230 -1.656 -0.791
N 3.233 0.531 1.364
O 1.705 0.291 -1.914
H -0.224 1.805 -1.505
C -0.314 1.600 -0.440
N 1.006 1.233 0.038
H -0.596 -0.708 -1.811
H 4.065 1.070 1.577
C 1.886 0.585 -0.742
H 4.241 0.993 -1.881
C 3.214 0.251 -0.055
H -2.280 1.502 1.444
H -2.244 -2.544 -1.402